# Vibrations, calculated (gas phase, harmonic)

## CS(=O)(=O)/C=C/C=C\Oc1ccccc1, C11H12O3S

Vibrational wavenumbers, cm⁻¹: 22, 30, 35, 67, 101, 144, 172, 193, 216, 262, 295, 314, 327, 400, 420, 427, 475, 502, 524, 536, 564, 622, 694, 705, 757, 770, 783, 822, 839, 849, 876, 916, 949, 973, 982, 982, 1003, 1018, 1019, 1041, 1056, 1098, 1160, 1172, 1173, 1188, 1231, 1260, 1290, 1309, 1324, 1351, 1353, 1375, 1433, 1461, 1463, 1492, 1530, 1637, 1642, 1652, 1699, 3060, 3164, 3177, 3178, 3185, 3188, 3189, 3195, 3203, 3206, 3211, 3217
Zero-point energy: 131.7 kcal/mol
Entropy at 298.15 K (vibrations below 60 cm^-1 counted as 60): 507.1 J/(mol K)
Rotational constants (GHz): 1.649, 0.170, 0.165

## CS(=O)(=O)/C=C\C=C/S, C5H8O2S2

Vibrational wavenumbers, cm⁻¹: 23, 48, 119, 158, 165, 208, 222, 267, 342, 346, 431, 453, 523, 543, 671, 699, 727, 760, 791, 822, 967, 974, 975, 982, 1003, 1067, 1173, 1198, 1267, 1348, 1356, 1373, 1417, 1459, 1463, 1591, 1658, 2727, 3057, 3140, 3163, 3173, 3200, 3206, 3219
Zero-point energy: 77.9 kcal/mol
Entropy at 298.15 K (vibrations below 60 cm^-1 counted as 60): 426.4 J/(mol K)
Rotational constants (GHz): 3.411, 0.483, 0.471

## CS(=O)(=O)/C=C\C=C/c1ccc(C(F)(F)F)cc1, C12H11F3O2S

Vibrational wavenumbers, cm⁻¹: 5, 19, 23, 32, 70, 100, 124, 163, 206, 211, 221, 257, 264, 306, 337, 347, 384, 403, 413, 458, 475, 503, 538, 561, 585, 606, 622, 643, 708, 728, 742, 757, 779, 802, 815, 832, 860, 882, 974, 977, 982, 992, 1002, 1025, 1036, 1059, 1091, 1130, 1177, 1179, 1200, 1207, 1209, 1233, 1280, 1333, 1344, 1351, 1358, 1375, 1377, 1435, 1454, 1461, 1463, 1553, 1610, 1626, 1666, 1676, 3059, 3156, 3161, 3164, 3175, 3186, 3190, 3195, 3211, 3214, 3224
Zero-point energy: 132.3 kcal/mol
Entropy at 298.15 K (vibrations below 60 cm^-1 counted as 60): 555.2 J/(mol K)
Rotational constants (GHz): 1.151, 0.114, 0.109

## CS(=O)(=O)/C=C/C=C/c1ccc(Cl)cc1, C11H11ClO2S

Vibrational wavenumbers, cm⁻¹: 18, 33, 46, 56, 125, 132, 168, 196, 215, 238, 264, 322, 328, 341, 376, 401, 414, 470, 497, 508, 523, 564, 642, 701, 717, 761, 792, 825, 835, 841, 866, 890, 960, 973, 975, 981, 983, 1025, 1032, 1121, 1125, 1163, 1171, 1198, 1206, 1241, 1299, 1310, 1328, 1329, 1352, 1359, 1376, 1437, 1461, 1463, 1531, 1610, 1637, 1649, 1682, 3060, 3147, 3163, 3164, 3172, 3177, 3183, 3189, 3195, 3214, 3215
Zero-point energy: 122.9 kcal/mol
Entropy at 298.15 K (vibrations below 60 cm^-1 counted as 60): 515.8 J/(mol K)
Rotational constants (GHz): 2.327, 0.115, 0.112

## CS(=O)(=O)/C=C\C=C/c1ccc(Cl)cc1, C11H11ClO2S

Vibrational wavenumbers, cm⁻¹: 22, 31, 38, 78, 111, 138, 184, 220, 241, 262, 272, 312, 340, 371, 377, 415, 447, 480, 497, 553, 564, 639, 643, 694, 729, 740, 759, 810, 813, 827, 846, 870, 971, 974, 976, 984, 1002, 1025, 1034, 1057, 1121, 1124, 1172, 1193, 1199, 1227, 1272, 1312, 1333, 1349, 1368, 1375, 1426, 1451, 1459, 1463, 1528, 1601, 1619, 1644, 1673, 3057, 3158, 3160, 3163, 3173, 3183, 3192, 3204, 3205, 3213, 3214
Zero-point energy: 123.2 kcal/mol
Entropy at 298.15 K (vibrations below 60 cm^-1 counted as 60): 508.0 J/(mol K)
Rotational constants (GHz): 1.564, 0.153, 0.146